**Geometry (computed, gas phase, Å, at the energy minimum)**

CC(=O)/C=C/C=C\C(C)(C)C, C10H16O:

Rotational constants (GHz): 2.496, 0.445, 0.413

27
C10H16O
C 0.583 1.478 1.361
H -2.121 0.463 -2.651
C -2.143 -1.652 -0.719
C 1.047 -0.976 1.063
H 3.619 -0.148 1.284
C -3.046 0.330 -2.090
C -0.066 -1.558 0.581
C -1.062 -0.973 -0.295
O -4.119 -1.788 -1.951
H 0.984 0.616 -1.261
C 2.877 0.576 1.625
H -3.893 0.562 -2.727
H -2.308 -2.678 -0.414
H -0.927 0.049 -0.620
C 1.876 0.678 -0.642
H 2.709 0.416 2.691
C -3.177 -1.096 -1.612
H -0.256 -2.585 0.871
H 1.662 -1.597 1.707
H 2.309 1.671 -0.769
H 1.009 2.476 1.248
H 3.292 1.575 1.492
H -0.365 1.453 0.827
H 2.591 -0.056 -1.014
C 1.572 0.430 0.840
H 0.374 1.315 2.418
H -3.024 1.018 -1.245

CC(=O)/C=C/C=C/[C@H]1CO1, C8H10O2:

Rotational constants (GHz): 5.697, 0.380, 0.366

20
C8H10O2
C 1.299 0.087 -0.980
C -1.035 -0.109 1.864
O -2.791 -0.149 3.399
C 2.711 -0.074 -1.347
C -3.465 0.402 1.185
C 0.838 -0.076 0.269
C -0.559 0.068 0.619
O 3.214 0.865 -2.310
H -1.236 0.332 -0.185
C -2.455 0.033 2.243
H 2.318 -0.706 -3.422
H -3.217 1.365 0.738
H -4.447 0.457 1.644
H 4.033 -1.023 -2.837
H -0.373 -0.374 2.679
H 1.528 -0.330 1.067
H 3.397 -0.282 -0.534
H 0.621 0.356 -1.784
H -3.476 -0.341 0.388
C 3.095 -0.501 -2.696